Computed isomers (isolated molecules, 298.15 K):

C5H8F2 (±0.3 kcal/mol):

isomer: relative enthalpy (kcal/mol)
FC(F)C1CCC1: 0.0
FC[C@@H]1CC[C@H]1F: 5.2
FC[C@@H]1C[C@H]1CF: 10.6

C10H17NO3 (±0.2 kcal/mol):

C=C[C@@H](COC)OC/C=C/NC(C)=O: 2.5
C=C[C@@H](COC)OC/C=C\NC(C)=O: 0.0

C12H14N2O (±0.7 kcal/mol):

CN(/C=C/CO)Cc1ccc(C#N)cc1: 47.8
CC(C)(C)c1ccnc(-c2ccco2)n1: 26.7
Cc1ccc([C@@](N)(C#N)C[C@H]2CO2)cc1: 49.6
C#CCCN(C=O)Cc1ccc(N)cc1: 52.7
CCc1ccc2c(NC(C)=O)c[nH]c2c1: 0.9
NC(=O)C1=CCC[C@@H]1c1ccc(N)cc1: 8.2
CN(CC#N)C(=O)CCc1ccccc1: 21.9
C=C/C=C(\C(=O)N(C)C)c1ccncc1: 41.3
CN(Cc1ccccc1)C(=O)CCC#N: 17.9
N#C[C@@](N)(CC1CC1)Oc1ccccc1: 52.7
CC(C)CC(=O)Nc1cccc(C#N)c1: 8.0
CC(=O)c1ccc2nc(C(C)C)[nH]c2c1: 0.0

C10H18 (±0.5 kcal/mol):

C[C@@H](CCC1CC1)C1CC1: 15.1
CC(C)CC#CC(C)(C)C: 5.0
C=CC/C(C)=C/C(C)(C)C: 0.0
C/C(=C\C1CCC1)C(C)C: 3.9
C#C[C@@H](C)CCC(C)(C)C: 9.5
C#CCC[C@@H](C)C(C)(C)C: 12.2

C8H16O2SSi (±0.5 kcal/mol):

C[S@@](=O)/C=C/C(=O)C[Si](C)(C)C: 0.0
C[Si](C)(C)/C=C/C=C/S(C)(=O)=O: 1.8
C=C(/C=C/S(C)(=O)=O)[Si](C)(C)C: 3.1

C13H19F3N2 (±0.3 kcal/mol):

CN[C@@H]1CC[C@@H]2[C@@H](C#N)C[C@@H](C)[C@@]2(C(F)(F)F)C1: 8.9
CN[C@@H]1CC[C@H]2[C@@H](C#N)C[C@H](C)[C@@]2(C(F)(F)F)C1: 1.2
CN[C@@H]1CC[C@@H]2[C@@H](C#N)C[C@H](C)[C@]2(C(F)(F)F)C1: 0.0
CN[C@@H]1CC[C@@H]2[C@H](C#N)C[C@H](C)[C@@]2(C(F)(F)F)C1: 11.1

C8H12O3S (±0.2 kcal/mol):

COC(=O)[C@@H]1CCC(=O)[C@H](S)C1: 0.1
COC(=O)[C@@H]1CCC(=O)[C@@H](S)C1: 0.0

C11H13NO2 (±0.2 kcal/mol):

CC(=O)OC/C=C/c1ccc(N)cc1: 0.0
CC(=O)OC/C=C\c1ccc(N)cc1: 1.7